Geometry and vibrations of CN(C)c1cncc2c(OCc3ncns3)cnnc12, C12H12N6OS (calculated, isolated molecules, Å, at the energy minimum):

32
CN(C)c1cncc2c(OCc3ncns3)cnnc12
H 0.2504 -2.4343 -3.1116
N 1.7752 -0.2395 -3.3028
H -1.7222 2.1493 2.7205
H 3.2158 0.7324 -2.1269
H 3.5709 0.6559 -3.8500
H -0.3887 1.3519 3.5835
C -3.6061 0.2065 5.6655
H 0.3514 2.6134 1.7767
C 0.4131 1.8854 0.9832
C -0.1346 -0.1623 -0.1093
H 3.7635 -0.8012 -2.8572
N 1.2374 2.2366 -0.0353
S -3.0226 -0.9946 3.6788
H 2.2428 -0.5427 -5.2883
C -1.3306 1.1869 3.0562
H 0.6401 -1.1194 -4.8242
H -4.0696 0.4592 6.6063
C 1.6770 -1.0419 -4.5049
N -0.6924 -2.1422 -1.3125
H -1.5254 -1.7085 0.5110
C -2.3109 0.5316 3.9671
C 3.1622 0.1042 -3.0055
O -1.1445 0.3094 1.9566
H 2.0869 -2.0527 -4.3791
C 0.7643 0.2550 -1.1090
N -3.8918 -0.9300 5.0748
N -2.7209 1.0688 5.0855
C 0.9469 -0.5995 -2.2499
C -0.8392 -1.3801 -0.2572
C 0.1789 -1.7557 -2.2762
N 1.4165 1.4521 -1.0543
C -0.2940 0.7062 0.9886

Frequencies (harmonic, cm-1): 19, 26, 48, 70, 84, 111, 133, 150, 180, 186, 225, 228, 248, 267, 305, 318, 362, 389, 407, 487, 494, 531, 548, 561, 565, 589, 625, 632, 647, 699, 710, 718, 797, 807, 816, 882, 883, 889, 894, 921, 928, 933, 1000, 1035, 1082, 1086, 1115, 1125, 1170, 1173, 1182, 1198, 1210, 1224, 1249, 1253, 1281, 1303, 1306, 1339, 1361, 1379, 1386, 1428, 1443, 1445, 1468, 1479, 1500, 1501, 1506, 1516, 1523, 1536, 1553, 1586, 1611, 1635, 2973, 2983, 3036, 3087, 3090, 3096, 3136, 3192, 3195, 3218, 3221, 3236
Zero-point energy: 6.569 eV
Entropy at 298.15 K (vibrations below 60 cm^-1 counted as 60): 558.9 J/(mol K)
Rotational constants (GHz): 0.931, 0.139, 0.122